Conformers, calculated (isolated molecules, atoms numbered as in the SMILES, hydrogens last, ±0.4 kJ/mol)

**N#CC/C=C\C(=O)OCCCl**

conformer	shape	ΔE (kJ/mol)
1	C2-C3-C4-C5 -139°; C4-C5-C6-O7 -10°; C5-C6-O8-C9 179°; C6-O8-C9-C10 -79°; O8-C9-C10-Cl11 -62°	0.0
2	C2-C3-C4-C5 145°; C4-C5-C6-O7 9°; C5-C6-O8-C9 -180°; C6-O8-C9-C10 -81°; O8-C9-C10-Cl11 -175°	0.0
3	C2-C3-C4-C5 -152°; C4-C5-C6-O7 -8°; C5-C6-O8-C9 180°; C6-O8-C9-C10 78°; O8-C9-C10-Cl11 62°	0.1
4	C2-C3-C4-C5 -150°; C4-C5-C6-O7 -8°; C5-C6-O8-C9 -179°; C6-O8-C9-C10 -82°; O8-C9-C10-Cl11 -175°	0.1
5	C2-C3-C4-C5 -169°; C4-C5-C6-O7 -4°; C5-C6-O8-C9 180°; C6-O8-C9-C10 179°; O8-C9-C10-Cl11 180°	1.1

**C[Si](C)(C)C[C@H](Br)Cc1ccccc1**

conformer	shape	ΔE (kJ/mol)
1	C1-Si2-C5-C6 89°; Si2-C5-C6-Br7 -63°; C5-C6-C8-C9 -65°; C6-C8-C9-C10 -77°	0.0
2	C1-Si2-C5-C6 34°; Si2-C5-C6-Br7 -173°; C5-C6-C8-C9 -175°; C6-C8-C9-C10 -108°	3.8
3	C1-Si2-C5-C6 -91°; Si2-C5-C6-Br7 53°; C5-C6-C8-C9 -62°; C6-C8-C9-C10 -73°	4.7

**C=CC[C@H]1C[N@]1CC=C**

conformer	shape	ΔE (kJ/mol)
1	C1-C2-C3-C4 -123°; C2-C3-C4-C5 -149°; C5-N6-C7-C8 -156°; N6-C7-C8-C9 121°	0.0
2	C1-C2-C3-C4 -119°; C2-C3-C4-C5 -147°; C5-N6-C7-C8 87°; N6-C7-C8-C9 2°	0.7
3	C1-C2-C3-C4 -119°; C2-C3-C4-C5 -149°; C5-N6-C7-C8 87°; N6-C7-C8-C9 -123°	0.8
4	C1-C2-C3-C4 119°; C2-C3-C4-C5 88°; C5-N6-C7-C8 87°; N6-C7-C8-C9 -124°	2.4
5	C1-C2-C3-C4 -4°; C2-C3-C4-C5 85°; C5-N6-C7-C8 -154°; N6-C7-C8-C9 123°	2.9

**C=CC[C@H]1C[N@@]1CC=C**

conformer	shape	ΔE (kJ/mol)
1	C1-C2-C3-C4 5°; C2-C3-C4-C5 -151°; C5-N6-C7-C8 -92°; N6-C7-C8-C9 126°	0.0
2	C1-C2-C3-C4 116°; C2-C3-C4-C5 90°; C5-N6-C7-C8 155°; N6-C7-C8-C9 -128°	2.0
3	C1-C2-C3-C4 -117°; C2-C3-C4-C5 -157°; C5-N6-C7-C8 167°; N6-C7-C8-C9 2°	2.9
4	C1-C2-C3-C4 -118°; C2-C3-C4-C5 -152°; C5-N6-C7-C8 -89°; N6-C7-C8-C9 -2°	3.2
5	C1-C2-C3-C4 -120°; C2-C3-C4-C5 94°; C5-N6-C7-C8 -91°; N6-C7-C8-C9 124°	3.8